**Computed conformers (gas phase, atoms numbered as in the SMILES, hydrogens last, ±0.4 kJ/mol)**

**CSC[Si](C)(C)[C@H]1C[C@@H]2[C@H](CC[C@]2(CO)C(=O)C2CCCC2)O1**

| conformer | shape | ΔE (kJ/mol) |
| --- | --- | --- |
| 1 | C1-S2-C3-Si4 -172°; S2-C3-Si4-C5 -177°; C3-Si4-C7-C8 65°; C12-C13-C14-O15 -62°; C13-C14-O15-H46 178° | 0.0 |
| 2 | C1-S2-C3-Si4 170°; S2-C3-Si4-C5 49°; C3-Si4-C7-C8 -178°; C12-C13-C14-O15 166°; C13-C14-O15-H46 42°; hydrogen bond O15-H···O17 1.98 Å | 1.7 |
| 3 | C1-S2-C3-Si4 90°; S2-C3-Si4-C5 -61°; C3-Si4-C7-C8 53°; C12-C13-C14-O15 -68°; C13-C14-O15-H46 60° | 2.9 |
| 4 | C1-S2-C3-Si4 -90°; S2-C3-Si4-C5 59°; C3-Si4-C7-C8 59°; C12-C13-C14-O15 166°; C13-C14-O15-H46 51°; hydrogen bond O15-H···O17 1.95 Å | 3.5 |
| 5 | C1-S2-C3-Si4 89°; S2-C3-Si4-C5 -59°; C3-Si4-C7-C8 -180°; C12-C13-C14-O15 166°; C13-C14-O15-H46 46°; hydrogen bond O15-H···O17 1.95 Å | 4.9 |

**CSC[Si](C)(C)[C@H]1C[C@@H]2[C@H](CC[C@@]2(CO)C(=O)C2CCCC2)O1**

| conformer | shape | ΔE (kJ/mol) |
| --- | --- | --- |
| 1 | C1-S2-C3-Si4 -179°; S2-C3-Si4-C5 -66°; C3-Si4-C7-C8 54°; C12-C13-C14-O15 56°; C13-C14-O15-H46 66°; hydrogen bond O15-H···O17 2.07 Å | 0.0 |
| 2 | C1-S2-C3-Si4 -178°; S2-C3-Si4-C5 -61°; C3-Si4-C7-C8 179°; C12-C13-C14-O15 -179°; C13-C14-O15-H46 -67°; hydrogen bond O15-H···O17 2.06 Å | 0.2 |
| 3 | C1-S2-C3-Si4 -178°; S2-C3-Si4-C5 64°; C3-Si4-C7-C8 -62°; C12-C13-C14-O15 -179°; C13-C14-O15-H46 -66°; hydrogen bond O15-H···O17 2.06 Å | 0.6 |
| 4 | C1-S2-C3-Si4 -175°; S2-C3-Si4-C5 67°; C3-Si4-C7-C8 -180°; C12-C13-C14-O15 57°; C13-C14-O15-H46 68°; hydrogen bond O15-H···O17 2.12 Å | 2.5 |
| 5 | C1-S2-C3-Si4 90°; S2-C3-Si4-C5 178°; C3-Si4-C7-C8 54°; C12-C13-C14-O15 180°; C13-C14-O15-H46 -69°; hydrogen bond O15-H···O17 2.10 Å | 3.9 |

**CSC[Si](C)(C)[C@H]1CCCNC1**

| conformer | shape | ΔE (kJ/mol) |
| --- | --- | --- |
| 1 | C1-S2-C3-Si4 -177°; S2-C3-Si4-C5 67°; C3-Si4-C7-C8 -174°; Si4 on C7 equatorial | 0.0 |
| 2 | C1-S2-C3-Si4 178°; S2-C3-Si4-C5 173°; C3-Si4-C7-C8 52°; Si4 on C7 equatorial | 0.6 |
| 3 | C1-S2-C3-Si4 180°; S2-C3-Si4-C5 -61°; C3-Si4-C7-C8 60°; Si4 on C7 equatorial | 1.3 |
| 4 | C1-S2-C3-Si4 -177°; S2-C3-Si4-C5 -178°; C3-Si4-C7-C8 -172°; Si4 on C7 axial | 2.1 |
| 5 | C1-S2-C3-Si4 179°; S2-C3-Si4-C5 -61°; C3-Si4-C7-C8 -83°; Si4 on C7 equatorial | 2.4 |

**CSC[Si](C)(C)c1ccc2nccnc2c1**

| conformer | shape | ΔE (kJ/mol) |
| --- | --- | --- |
| 1 | C1-S2-C3-Si4 -179°; S2-C3-Si4-C5 64°; C3-Si4-C7-C8 67° | 0.0 |
| 2 | C1-S2-C3-Si4 -174°; S2-C3-Si4-C5 -55°; C3-Si4-C7-C8 -80° | 1.1 |
| 3 | C1-S2-C3-Si4 179°; S2-C3-Si4-C5 61°; C3-Si4-C7-C8 -180° | 1.4 |
| 4 | C1-S2-C3-Si4 -176°; S2-C3-Si4-C5 -42°; C3-Si4-C7-C8 -21° | 1.8 |
| 5 | C1-S2-C3-Si4 178°; S2-C3-Si4-C5 177°; C3-Si4-C7-C8 -77° | 2.4 |